# Calculated electron affinities of radicals (isolated molecules, 298.15 K, machine-learned potential, ±2 kJ/mol)

radical: anion, electron affinity (kJ/mol)
- [CH2]C(=O)CC#CCOC(C)=O: [CH2-]C(=O)CC#CCOC(C)=O, 199.9
- CC(=O)[CH]C#CCOC(C)=O: CC(=O)[CH-]C#CCOC(C)=O, 211.9
- [CH2]C(=O)OCC#CCC(C)=O: [CH2-]C(=O)OCC#CCC(C)=O, 209.3
- [CH2]C(=O)CC#CCc1ccccc1: [CH2-]C(=O)CC#CCc1ccccc1, 200.3
- CC(=O)[CH]C#CCc1ccccc1: CC(=O)[CH-]C#CCc1ccccc1, 202.0
- [CH2]C(=O)NCC#CCC#N: [CH2-]C(=O)NCC#CCC#N, 180.8
- CC(=O)[N]CC#CCC#N: CC(=O)[N-]CC#CCC#N, 301.3
- CC(=O)NCC#C[CH]C#N: CC(=O)NCC#C[CH-]C#N, 229.6
- [CH2]C(=O)NCC#CCC(C)(C)C: [CH2-]C(=O)NCC#CCC(C)(C)C, 158.6
- CC(=O)[N]CC#CCC(C)(C)C: CC(=O)[N-]CC#CCC(C)(C)C, 278.5
- [CH2]C(=O)NCC#CCC(C)C: [CH2-]C(=O)NCC#CCC(C)C, 158.0
- CC(=O)[N]CC#CCC(C)C: CC(=O)[N-]CC#CCC(C)C, 275.6
- [CH2]C(=O)NCC#CCC(N)=O: [CH2-]C(=O)NCC#CCC(N)=O, 214.7
- CC(=O)[N]CC#CCC(N)=O: CC(=O)[N-]CC#CCC(N)=O, 331.0
- CC(=O)NCC#C[CH]C(N)=O: CC(=O)NCC#C[CH-]C(N)=O, 205.6
- CC(=O)NCC#CCC([NH])=O: CC(=O)NCC#CCC([NH-])=O, 342.3
- [CH2]C(=O)NCC#CCC=O: [CH2-]C(=O)NCC#CCC=O, 173.2
- CC(=O)[N]CC#CCC=O: CC(=O)[N-]CC#CCC=O, 292.8
- CC(=O)NCC#C[CH]C=O: CC(=O)NCC#C[CH-]C=O, 245.4
- [CH2]C(=O)NCC#CCCO: [CH2-]C(=O)NCC#CCCO, 193.1
- CC(=O)[N]CC#CCCO: CC(=O)[N-]CC#CCCO, 307.3
- CC(=O)NCC#CCC[O]: CC(=O)NCC#CCC[O-], 274.3
- [CH2]C(=O)NCC#CCN: [CH2-]C(=O)NCC#CCN, 168.5
- CC(=O)[N]CC#CCN: CC(=O)[N-]CC#CCN, 282.3
- CC(=O)NCC#CC[NH]: CC(=O)NCC#CC[NH-], 150.6
- [CH2]C(=O)NCC#CCN(C)C: [CH2-]C(=O)NCC#CCN(C)C, 164.7
- CC(=O)[N]CC#CCN(C)C: CC(=O)[N-]CC#CCN(C)C, 283.3
- [CH2]C(=O)NCC#CCNC(C)=O: [CH2-]C(=O)NCC#CCNC(C)=O, 212.5
- CC(=O)[N]CC#CCNC(C)=O: CC(=O)[N-]CC#CCNC(C)=O, 332.1
- [CH2]C(=O)NCC#CCS: [CH2-]C(=O)NCC#CCS, 167.6
- CC(=O)[N]CC#CCS: CC(=O)[N-]CC#CCS, 286.7
- CC(=O)NCC#CC[S]: CC(=O)NCC#CC[S-], 257.4